Distorted molecules: calculated positions (Å), displacements from the relaxed shape (Å), forces (eV/Å, ±0.009) and work on the way back, half of force times distance (eV); atoms in the order of the SMILES, hydrogens last

**C=C[C@H](O/C=C/C1CC1)[Si](C)(C)C**

atom	x (Å)	y (Å)	z (Å)	dx (Å)	dy (Å)	dz (Å)	Fx (eV/Å)	Fy (eV/Å)	Fz (eV/Å)	work (eV)
C1	2.128	-0.898	-1.033	0.006	0.015	0.026	1.094	-2.016	0.627	0.004
C2	1.221	0.030	-0.990	0.006	-0.035	0.015	-2.021	3.047	-0.827	0.066
C3	0.413	0.414	0.249	-0.009	-0.008	0.039	-0.083	0.300	-1.707	0.034
O4	-0.877	0.983	-0.122	-0.011	0.029	0.006	0.385	-1.153	0.043	0.019
C5	-1.783	0.070	-0.608	0.009	-0.007	-0.005	-0.770	1.108	0.089	0.008
C6	-1.664	-1.239	-0.808	-0.009	-0.005	0.009	0.320	0.708	-0.044	0.003
C7	-2.755	-2.036	-1.337	0.013	0.025	-0.017	-0.105	-1.328	0.241	0.019
C8	-2.876	-3.486	-0.873	0.007	0.009	-0.003	0.104	-0.360	0.738	0.002
C9	-2.474	-3.175	-2.282	0.003	0.010	-0.001	1.259	0.220	1.132	-0.002
Si10	1.224	1.777	1.209	-0.047	-0.008	-0.027	1.232	0.756	1.196	0.048
C11	1.541	3.297	0.151	-0.010	0.033	0.015	-0.093	-2.884	-2.297	0.064
C12	2.894	1.139	1.884	0.004	0.031	0.017	-0.971	-1.211	-0.055	0.021
C13	0.130	2.235	2.661	-0.011	0.019	0.006	-0.407	-0.848	-0.925	0.009
H14	2.313	-1.590	-0.196	0.024	-0.017	0.021	-0.140	0.489	-0.316	0.009
H15	2.686	-1.101	-1.916	-0.033	-0.026	0.028	0.366	0.020	-0.497	0.013
H16	1.039	0.730	-1.898	-0.022	0.019	-0.036	0.313	-1.305	1.584	0.044
H17	0.290	-0.460	0.865	-0.002	0.003	0.016	-0.271	-0.471	0.432	-0.003
H18	-2.730	0.590	-0.804	-0.003	0.003	-0.007	0.405	-0.279	0.026	0.001
H19	-0.728	-1.716	-0.644	-0.019	0.016	0.001	0.568	-0.435	0.133	0.009
H20	-3.681	-1.541	-1.474	0.020	-0.005	-0.003	-0.654	0.461	-0.119	0.008
H21	-2.104	-3.874	-0.184	0.017	-0.015	0.012	-0.483	0.417	-0.503	0.010
H22	-3.874	-3.904	-0.664	-0.004	-0.010	0.034	0.597	0.359	-0.320	0.008
H23	-1.435	-3.318	-2.564	0.009	0.023	-0.010	-0.221	-0.064	0.056	0.002
H24	-3.176	-3.392	-3.013	0.015	-0.017	0.056	-1.071	-0.211	-1.327	0.043
H25	0.612	3.634	-0.280	0.005	0.023	0.007	-0.290	0.314	-0.114	-0.002
H26	2.227	3.009	-0.716	0.004	-0.013	-0.029	-0.798	0.443	1.102	0.020
H27	1.993	4.029	0.711	0.001	-0.059	0.012	1.029	1.860	1.260	0.047
H28	3.517	0.850	1.036	-0.034	0.020	-0.008	0.180	0.143	0.109	0.002
H29	3.403	1.864	2.508	-0.002	0.010	0.033	0.091	0.130	0.018	-0.001
H30	2.740	0.194	2.487	0.004	-0.030	-0.001	0.123	1.000	-0.498	0.015
H31	-0.011	1.368	3.305	0.010	0.013	0.001	-0.202	-0.100	-0.045	0.002
H32	0.608	2.971	3.261	0.042	-0.046	-0.001	0.241	0.878	0.403	0.015
H33	-0.841	2.572	2.268	-0.012	0.026	-0.016	0.267	0.013	0.403	0.005

Sum of the work: 0.542 eV. Energy above the relaxed shape: 0.543 eV

**FC(F)(F)O[C@@H]1C=C[C@H](c2ccc(Cl)cc2)C=C1**

atom	x (Å)	y (Å)	z (Å)	dx (Å)	dy (Å)	dz (Å)	Fx (eV/Å)	Fy (eV/Å)	Fz (eV/Å)	work (eV)
F1	4.219	0.345	-2.616	-0.130	0.000	0.025	0.828	0.036	-1.043	0.067
C2	3.425	1.338	-2.186	-0.124	0.046	0.003	7.308	-0.005	-2.563	0.457
F3	3.046	2.058	-3.193	-0.104	0.020	0.038	-0.217	1.406	-1.383	0.001
F4	4.266	2.091	-1.417	0.000	-0.016	-0.016	-0.974	0.293	0.047	0.003
O5	2.520	0.743	-1.628	-0.010	0.021	-0.082	-3.788	-3.935	3.435	0.163
C6	1.643	1.579	-1.063	0.099	-0.072	-0.077	-5.109	3.536	4.840	0.567
C7	1.517	1.540	0.552	-0.008	0.088	0.061	-3.860	-2.523	-2.674	0.177
C8	0.336	1.072	1.161	-0.093	-0.026	0.001	5.080	2.207	0.413	0.265
C9	-0.919	0.944	0.487	-0.018	0.102	-0.028	-1.425	-3.340	-1.444	0.137
C10	-1.298	-0.602	0.809	0.106	-0.055	-0.058	-3.025	-0.573	1.196	0.179
C11	-2.569	-0.843	1.570	0.013	-0.119	-0.015	0.344	2.428	0.077	0.143
C12	-3.097	-2.061	1.941	-0.056	-0.063	0.036	5.965	-0.309	-3.139	0.214
C13	-2.184	-3.197	1.462	0.122	-0.097	-0.035	-5.926	3.273	2.943	0.572
Cl14	-3.015	-4.628	1.896	-0.147	0.063	0.008	0.652	-1.521	-0.266	0.097
C15	-1.095	-3.022	0.737	0.030	-0.072	-0.043	-1.561	6.704	1.416	0.295
C16	-0.580	-1.750	0.406	0.101	-0.078	-0.063	-5.311	1.585	3.150	0.429
C17	-0.911	1.070	-1.074	-0.054	0.047	-0.101	1.725	-0.029	6.971	0.399
C18	0.237	1.313	-1.572	0.000	-0.063	0.075	2.931	1.928	-5.704	0.275
H19	1.947	2.638	-1.259	0.066	-0.023	-0.034	-0.555	-0.795	-0.164	0.006
H20	2.446	1.496	0.949	-0.016	-0.114	-0.060	2.506	0.156	1.999	0.089
H21	0.384	0.886	2.268	-0.091	-0.082	0.034	-0.223	0.244	-1.221	0.021
H22	-1.619	1.655	0.909	0.006	0.101	-0.017	-0.622	-0.317	0.192	0.020
H23	-3.104	0.107	1.915	0.049	-0.033	0.013	0.680	-1.363	-0.583	-0.035
H24	-3.926	-2.177	2.537	0.030	-0.041	0.073	-1.662	-0.480	1.020	-0.022
H25	-0.757	-3.842	0.485	-0.189	-0.021	0.013	4.344	-7.589	-2.994	0.350
H26	0.207	-1.465	-0.087	-0.030	0.080	0.004	4.732	0.150	-2.955	0.071
H27	-1.791	0.822	-1.461	-0.012	-0.011	0.048	-3.186	-0.497	-2.290	0.033
H28	0.188	1.525	-2.677	-0.026	0.051	0.048	0.348	-0.671	0.721	0.004

Sum of the work: 4.976 eV. Energy above the relaxed shape: 4.985 eV